A distorted molecule, computed forces (eV/Å, ±0.009) and positions (Å). Atoms in the order of the SMILES, hydrogens last

**CC/C=N\OC(=O)CCCO**

Energy above the relaxed shape: 0.274 eV

C1: force (0.346, 1.440, -0.707); at (-0.782, 0.744, -3.197)
C2: force (-0.528, -1.530, 0.116); at (-1.434, 1.739, -2.211)
C3: force (0.397, 1.191, -1.160); at (-1.962, 0.950, -1.010)
N4: force (-0.317, -0.108, 0.304); at (-1.284, 0.584, -0.004)
O5: force (-0.176, 0.170, 0.019); at (0.040, 1.045, -0.126)
C6: force (-0.222, -1.234, -0.354); at (0.792, 0.757, 0.969)
O7: force (1.269, 0.647, 0.097); at (1.961, 0.959, 0.863)
C8: force (-0.459, -0.241, -0.529); at (0.201, 0.001, 2.114)
C9: force (-0.801, 0.325, 1.701); at (0.257, -1.533, 1.868)
C10: force (0.494, 0.652, 0.520); at (1.603, -2.023, 1.430)
O11: force (-0.125, 1.464, -0.456); at (2.682, -1.615, 2.269)
H12: force (0.060, -0.425, 0.150); at (0.080, 0.282, -2.743)
H13: force (-0.113, -0.284, 0.256); at (-1.478, 0.033, -3.621)
H14: force (-0.157, -0.320, 0.370); at (-0.398, 1.334, -4.054)
H15: force (-0.250, 0.095, 0.097); at (-2.249, 2.240, -2.719)
H16: force (0.385, 0.354, 0.289); at (-0.713, 2.468, -1.910)
H17: force (-0.268, -0.302, 0.128); at (-2.998, 0.669, -0.999)
H18: force (0.367, 0.344, 0.756); at (0.840, 0.199, 2.941)
H19: force (-0.054, -0.274, 0.271); at (-0.809, 0.356, 2.285)
H20: force (0.328, 0.499, -0.944); at (-0.033, -2.020, 2.845)
H21: force (-0.244, -0.190, -0.420); at (-0.499, -1.804, 1.152)
H22: force (-0.030, -1.206, -0.002); at (1.618, -3.079, 1.429)
H23: force (0.228, 0.247, -0.927); at (1.786, -1.694, 0.432)
H24: force (-0.130, -1.312, 0.425); at (2.850, -0.666, 2.024)